**Reaction thermochemistry, calculated (isolated molecules, 298.15 K, machine-learned potential, ±0.9 kcal/mol)**

| reaction | heat of reaction (kcal/mol) |
| --- | --- |
| Cc1ccc(C=CC(=O)CC2CC2)cc1 + NO ⇌ Cc1ccc(C=CC(CC2CC2)=NO)cc1 + O | -12.4 |
| Cc1ccc(C=CC(=O)CCC#N)cc1 + Cl ⇌ Cc1ccc(CC(Cl)C(=O)CCC#N)cc1 | -9.6 |
| Cc1ccc(CC(=O)C=CC(C)(C)C)cc1 + ClCl ⇌ Cc1ccc(CC(=O)C=CC(C)(C)C)cc1Cl + Cl | -30.5 |
| N#CC=CC(=O)CC(F)F + NO ⇌ N#CC=CC(CC(F)F)=NO + O | -14.9 |